Deprotonation enthalpies (computed, isolated molecules, 298.15 K, ±0.5 kcal/mol)

**C=Cc1cccc(CC#N)c1**

ion formed	atom	deprotonation enthalpy (kcal/mol)
C=Cc1cccc([CH-]C#N)c1	C	348.3

**C=Cc1cccc(CC(C)=O)c1**

ion formed	atom	deprotonation enthalpy (kcal/mol)
C=Cc1cccc([CH-]C(C)=O)c1	C	348.0
C=Cc1cccc(CC([CH2-])=O)c1	C	361.9

**C=Cc1cccc(CO)c1**

ion formed	atom	deprotonation enthalpy (kcal/mol)
C=Cc1cccc(C[O-])c1	O	367.6

**C=Cc1cccc(N)c1**

ion formed	atom	deprotonation enthalpy (kcal/mol)
C=Cc1cccc([NH-])c1	N	364.5